Tautomers, calculated (isolated molecules, 298.15 K, from a machine-learned potential, ±1.7 kJ/mol)

| tautomer A | tautomer B | ΔH (A to B) (kJ/mol) | ΔG (A to B) (kJ/mol) | B at equilibrium (%) |
| --- | --- | --- | --- | --- |
| CCNC(=O)CS | CCNC(O)=CS | 79 | 81 | <1 |
| CCNC(=O)CS | CCN=C(O)CS | 62 | 63 | <1 |
| CCNC(=O)CS | CCNC(O)C=S | 124 | 126 | <1 |
| NCc1cccnc1N | N=c1[nH]cccc1CN | 67 | 66 | <1 |
| O=C(O)C1C2CC21 | OC(O)=C1C2CC12 | 161 | 157 | <1 |
| CC(=S)C1CCC1 | C=C(S)C1CCC1 | 7 | 6 | 8 |
| CC(=S)C1CCC1 | CC(S)=C1CCC1 | -1 | -5 | 88 |
| CC(=O)NCC(N)C=O | C=C(O)NCC(=N)CO | 115 | 117 | <1 |
| CC(=O)NCC(N)C=O | CC(O)=NCC(N)C=O | 48 | 53 | <1 |
| CC(=O)NCC(N)C=O | C=C(O)NCC(N)C=O | 103 | 109 | <1 |
| CC(=O)NCC(N)C=O | CC(O)=NCC(=N)CO | 65 | 70 | <1 |
| CC(=O)C(O)S(C)(=O)=O | CC(O)=C(O)S(C)(=O)=O | 29 | 31 | <1 |
| CC(=O)C(O)S(C)(=O)=O | CC(O)C(=O)S(C)(=O)=O | 34 | 33 | <1 |
| CC(=O)C(O)S(C)(=O)=O | C=C(O)C(O)S(C)(=O)=O | 49 | 52 | <1 |